Computed enthalpies of homolysis (isolated molecules, 298.15 K, ±2 kJ/mol)

**O=C(COS(=O)(=O)O)NCc1ccccc1**

bond: radicals formed; enthalpy of homolysis (kJ/mol)
- O-H: [O]S(=O)(=O)OCC(=O)NCc1ccccc1 + hydrogen atom ([H]); 479.7
- C-H: O=C(COS(=O)(=O)O)NCc1cc[c]cc1 + hydrogen atom ([H]); 473.2
- C-H: O=C(COS(=O)(=O)O)NCc1c[c]ccc1 + hydrogen atom ([H]); 472.2
- C-H: O=C(COS(=O)(=O)O)NCc1[c]cccc1 + hydrogen atom ([H]); 471.7
- N-H: O=C(COS(=O)(=O)O)[N]Cc1ccccc1 + hydrogen atom ([H]); 456.2
- C-N: O=[C]COS(=O)(=O)O + [NH]Cc1ccccc1; 434.4
- O-S: O=C(CO[S](=O)=O)NCc1ccccc1 + hydroxyl radical ([OH]); 411.4
- C-C: [CH2]NC(=O)COS(=O)(=O)O + phenyl radical ([c]1ccccc1); 409.3
- C-C: O=[C]NCc1ccccc1 + [CH2]OS(=O)(=O)O; 391.6
- C-H: O=C([CH]OS(=O)(=O)O)NCc1ccccc1 + hydrogen atom ([H]); 389.7
- C-O: [CH2]C(=O)NCc1ccccc1 + [O]S(=O)(=O)O; 378.4
- C-N: [NH]C(=O)COS(=O)(=O)O + benzyl radical ([CH2]c1ccccc1); 369.9
- O-S: [O]CC(=O)NCc1ccccc1 + O=[S](=O)O; 364.9
- C-H: O=C(COS(=O)(=O)O)N[CH]c1ccccc1 + hydrogen atom ([H]); 353.0

**C=CCSC=COC**

- C-H: [CH]=CCSC=COC + hydrogen atom ([H]); 466.6
- C-H: C=CCSC=[C]OC + hydrogen atom ([H]); 458.2
- C-H: C=[C]CSC=COC + hydrogen atom ([H]); 457.3
- C-H: C=CCS[C]=COC + hydrogen atom ([H]); 430.3
- C-O: [CH]=CSCC=C + methoxy radical (C[O]); 420.9
- C-H: [CH2]OC=CSCC=C + hydrogen atom ([H]); 413.4
- C-C: vinyl radical ([CH]=C) + [CH2]SC=COC; 395.3
- C-S: C=CC[S] + [CH]=COC; 366.3
- C-H: C=C[CH]SC=COC + hydrogen atom ([H]); 344.3
- C-O: C=CCSC=C[O] + methyl radical ([CH3]); 227.1
- C-S: allyl radical ([CH2]C=C) + COC=C[S]; 205.1

**Oc1nc(-c2ccccc2)co1**

- C-C: Oc1n[c]co1 + phenyl radical ([c]1ccccc1); 528.6
- C-O: hydroxyl radical ([OH]) + [c]1nc(-c2ccccc2)co1; 510.1
- C-H: Oc1nc(-c2ccccc2)[c]o1 + hydrogen atom ([H]); 509.4
- C-H: Oc1nc(-c2cc[c]cc2)co1 + hydrogen atom ([H]); 472.8
- C-H: Oc1nc(-c2c[c]ccc2)co1 + hydrogen atom ([H]); 471.3
- C-H: Oc1nc(-c2[c]cccc2)co1 + hydrogen atom ([H]); 470.1
- O-H: [O]c1nc(-c2ccccc2)co1 + hydrogen atom ([H]); 319.5